**Computed hydrogenation of the C=O bond with [H][H] by substituent (isolated molecules, 298.15 K, machine-learned potential, ±3 kJ/mol)**

substituent	molecule	product	reaction enthalpy (kJ/mol)
nitro	C#CCC(=O)C[N+](=O)[O-]	C#CCC(O)C[N+](=O)[O-]	-90.0
carboxy	C#CCC(=O)CC(=O)O	C#CCC(O)CC(=O)O	-82.2
trifluoromethyl	C#CCC(=O)CC(F)(F)F	C#CCC(O)CC(F)(F)F	-81.3
methylsulfonyl	C#CCC(=O)CS(C)(=O)=O	C#CCC(O)CS(C)(=O)=O	-80.1
dimethylamino	C#CCC(=O)CN(C)C	C#CCC(O)CN(C)C	-78.7
oxiranyl	C#CCC(=O)CC1CO1	C#CCC(O)CC1CO1	-76.5
vinyl	C#CCC(=O)CC=C	C#CCC(O)CC=C	-73.4
methylthio	C#CCC(=O)CSC	C#CCC(O)CSC	-72.5
cyclopropyl	C#CCC(=O)CC1CC1	C#CCC(O)CC1CC1	-70.4
benzyl	C#CCC(=O)CCc1ccccc1	C#CCC(O)CCc1ccccc1	-70.0
aminomethyl	C#CCC(=O)CCN	C#CCC(O)CCN	-69.5
H	C#CCC(C)=O ((2-oxopropyl)acetylene)	C#CCC(C)O	-68.7
carboxymethyl	C#CCC(=O)CCC(=O)O	C#CCC(O)CCC(=O)O	-63.8